Calculated enthalpies of homolysis of NC(=O)CC=CO (gas phase, 298.15 K, ±0.4 kcal/mol)

bond: radicals formed; enthalpy of homolysis (kcal/mol)
C-C: N[C]=O + [CH2]C=CO; 75.3
C-H: NC(=O)[CH]C=CO + [H]; 75.7
O-H: NC(=O)CC=C[O] + [H]; 84.4
C-N: [NH2] + O=[C]CC=CO; 102.1
C-C: [CH2]C(N)=O + [CH]=CO; 102.9
C-H: NC(=O)CC=[C]O + [H]; 109.2
C-H: NC(=O)C[C]=CO + [H]; 112.2
C-O: [CH]=CCC(N)=O + [OH]; 113.9
N-H: [NH]C(=O)CC=CO + [H]; 114.3